Conformers (computed, gas phase, atoms numbered as in the SMILES, hydrogens last, ±0.4 kJ/mol)

CNCC(C)(C)c1csc([P@@](COCN)C[C@@H](C)CCF)n1

{"conformer": "1", "shape": "C1-N2-C3-C4 -175°; N2-C3-C4-C5 65°; C3-C4-C7-C8 125°; S9-C10-P11-C12 124°; C10-P11-C12-O13 -77°", "energy_above_the_lowest_kj_per_mol": 0.0}
{"conformer": "2", "shape": "C1-N2-C3-C4 -96°; N2-C3-C4-C5 -60°; C3-C4-C7-C8 -115°; S9-C10-P11-C12 114°; C10-P11-C12-O13 177°", "energy_above_the_lowest_kj_per_mol": 2.1}
{"conformer": "3", "shape": "C1-N2-C3-C4 -174°; N2-C3-C4-C5 63°; C3-C4-C7-C8 -118°; S9-C10-P11-C12 72°; C10-P11-C12-O13 52°", "energy_above_the_lowest_kj_per_mol": 7.3}
{"conformer": "4", "shape": "C1-N2-C3-C4 177°; N2-C3-C4-C5 -177°; C3-C4-C7-C8 -1°; S9-C10-P11-C12 101°; C10-P11-C12-O13 56°", "energy_above_the_lowest_kj_per_mol": 9.1}
{"conformer": "5", "shape": "C1-N2-C3-C4 171°; N2-C3-C4-C5 -180°; C3-C4-C7-C8 128°; S9-C10-P11-C12 139°; C10-P11-C12-O13 171°", "energy_above_the_lowest_kj_per_mol": 12.7}

OCCSSC[C@@H]1CO1

{"conformer": "1", "shape": "H10-O1-C2-C3 -63°; O1-C2-C3-S4 59°; C2-C3-S4-S5 64°; C3-S4-S5-C6 -89°; S4-S5-C6-C7 -50°; hydrogen bond O1-H···O9 1.96 Å", "energy_above_the_lowest_kj_per_mol": 0.0}
{"conformer": "2", "shape": "H10-O1-C2-C3 -54°; O1-C2-C3-S4 59°; C2-C3-S4-S5 63°; C3-S4-S5-C6 88°; S4-S5-C6-C7 -89°", "energy_above_the_lowest_kj_per_mol": 6.0}
{"conformer": "3", "shape": "H10-O1-C2-C3 91°; O1-C2-C3-S4 -62°; C2-C3-S4-S5 -76°; C3-S4-S5-C6 109°; S4-S5-C6-C7 -79°; hydrogen bond O1-H···O9 1.98 Å", "energy_above_the_lowest_kj_per_mol": 7.4}
{"conformer": "4", "shape": "H10-O1-C2-C3 41°; O1-C2-C3-S4 -56°; C2-C3-S4-S5 -65°; C3-S4-S5-C6 94°; S4-S5-C6-C7 71°", "energy_above_the_lowest_kj_per_mol": 11.4}
{"conformer": "5", "shape": "H10-O1-C2-C3 -176°; O1-C2-C3-S4 179°; C2-C3-S4-S5 -69°; C3-S4-S5-C6 -92°; S4-S5-C6-C7 70°", "energy_above_the_lowest_kj_per_mol": 13.3}

Cc1nccn1C(=O)NCc1cc(C(F)(F)F)cc(C(N)=O)c1N

{"conformer": "1", "shape": "C5-N6-C7-O8 -158°; N6-C7-N9-C10 -179°; C7-N9-C10-C11 -109°; N9-C10-C11-C12 -108°; C12-C13-C14-F15 -58°; hydrogen bond N24-H···O8 1.99 Å; hydrogen bond N24-H···O22 1.87 Å", "energy_above_the_lowest_kj_per_mol": 0.0}
{"conformer": "2", "shape": "C5-N6-C7-O8 6°; N6-C7-N9-C10 180°; C7-N9-C10-C11 -109°; N9-C10-C11-C12 -104°; C12-C13-C14-F15 -62°; hydrogen bond N24-H···O22 1.88 Å; hydrogen bond N24-H···O8 1.98 Å", "energy_above_the_lowest_kj_per_mol": 3.5}
{"conformer": "3", "shape": "C5-N6-C7-O8 -162°; N6-C7-N9-C10 171°; C7-N9-C10-C11 -81°; N9-C10-C11-C12 107°; C12-C13-C14-F15 160°; hydrogen bond N24-H···O22 1.88 Å", "energy_above_the_lowest_kj_per_mol": 12.0}
{"conformer": "4", "shape": "C5-N6-C7-O8 -164°; N6-C7-N9-C10 179°; C7-N9-C10-C11 153°; N9-C10-C11-C12 -114°; C12-C13-C14-F15 31°; hydrogen bond N24-H···O22 1.88 Å", "energy_above_the_lowest_kj_per_mol": 14.5}

FC(F)NN[C@@H]1CCC[C@@H]2CNCS[C@@H]2C1

{"conformer": "1", "shape": "F1-C2-N4-N5 67°; C2-N4-N5-C6 149°; N4-N5-C6-C7 -170°; C9 on C10 axial; C16 on C15 equatorial", "energy_above_the_lowest_kj_per_mol": 0.0}
{"conformer": "2", "shape": "F1-C2-N4-N5 178°; C2-N4-N5-C6 -155°; N4-N5-C6-C7 -161°; C9 on C10 equatorial; C16 on C15 axial", "energy_above_the_lowest_kj_per_mol": 5.7}
{"conformer": "3", "shape": "F1-C2-N4-N5 -61°; C2-N4-N5-C6 -88°; N4-N5-C6-C7 -65°; C9 on C10 axial; C16 on C15 equatorial", "energy_above_the_lowest_kj_per_mol": 11.4}
{"conformer": "4", "shape": "F1-C2-N4-N5 173°; C2-N4-N5-C6 92°; N4-N5-C6-C7 -177°", "energy_above_the_lowest_kj_per_mol": 11.6}
{"conformer": "5", "shape": "F1-C2-N4-N5 -178°; C2-N4-N5-C6 -91°; N4-N5-C6-C7 -70°", "energy_above_the_lowest_kj_per_mol": 13.2}

FC(F)NN[C@@H]1CCC[C@H]2CNCS[C@@H]2C1

{"conformer": "1", "shape": "F1-C2-N4-N5 -68°; C2-N4-N5-C6 95°; N4-N5-C6-C7 -163°; C9 on C10 equatorial; C16 on C15 equatorial", "energy_above_the_lowest_kj_per_mol": 0.0}
{"conformer": "2", "shape": "F1-C2-N4-N5 -67°; C2-N4-N5-C6 -153°; N4-N5-C6-C7 72°; C9 on C10 equatorial; C16 on C15 equatorial", "energy_above_the_lowest_kj_per_mol": 3.7}
{"conformer": "3", "shape": "F1-C2-N4-N5 67°; C2-N4-N5-C6 156°; N4-N5-C6-C7 -72°; C9 on C10 equatorial; C16 on C15 equatorial", "energy_above_the_lowest_kj_per_mol": 9.6}
{"conformer": "4", "shape": "F1-C2-N4-N5 -56°; C2-N4-N5-C6 -100°; N4-N5-C6-C7 60°; C9 on C10 equatorial; C16 on C15 equatorial", "energy_above_the_lowest_kj_per_mol": 11.5}
{"conformer": "5", "shape": "F1-C2-N4-N5 -65°; C2-N4-N5-C6 -96°; N4-N5-C6-C7 -51°; C9 on C10 equatorial; C16 on C15 equatorial", "energy_above_the_lowest_kj_per_mol": 13.2}

FC(F)NN[C@@H]1CCC[C@H]2CNCS[C@H]2C1

{"conformer": "1", "shape": "F1-C2-N4-N5 -177°; C2-N4-N5-C6 157°; N4-N5-C6-C7 -64°; C9 on C10 axial; C16 on C15 equatorial", "energy_above_the_lowest_kj_per_mol": 0.0}
{"conformer": "2", "shape": "F1-C2-N4-N5 66°; C2-N4-N5-C6 155°; N4-N5-C6-C7 -68°", "energy_above_the_lowest_kj_per_mol": 7.5}
{"conformer": "3", "shape": "F1-C2-N4-N5 -77°; C2-N4-N5-C6 53°; N4-N5-C6-C7 -174°; C9 on C10 equatorial; C16 on C15 axial", "energy_above_the_lowest_kj_per_mol": 8.2}
{"conformer": "4", "shape": "F1-C2-N4-N5 -55°; C2-N4-N5-C6 -103°; N4-N5-C6-C7 -176°; C9 on C10 axial; C16 on C15 equatorial", "energy_above_the_lowest_kj_per_mol": 8.7}